Isomers of C8H10O2S, computed (gas phase, 298.15 K, ±0.009 eV)

isomer: relative enthalpy (eV)
- CS[C@@H]1C=C[C@@H](C(=O)O)C=C1: 0.024
- CS[C@@H]1C=C[C@H](C(=O)O)C=C1: 0.000